Conformers (computed, isolated molecules, atoms numbered as in the SMILES, hydrogens last, ±0.1 kcal/mol)

N#CC[C@H]1CSC[C@@H](Cl)[C@H]1Cl:

conformer: shape, ΔE (kcal/mol)
1: C2-C3-C4-C5 177°; C3 on C4 equatorial; Cl9 on C8 equatorial; Cl11 on C10 axial, 0.00
2: C2-C3-C4-C5 64°; C3 on C4 equatorial; Cl9 on C8 equatorial; Cl11 on C10 axial, 0.17
3: C2-C3-C4-C5 -41°; C3 on C4 equatorial; Cl9 on C8 equatorial; Cl11 on C10 axial, 2.72
4: C2-C3-C4-C5 68°; C3 on C4 axial; Cl9 on C8 axial; Cl11 on C10 equatorial, 2.88
5: C2-C3-C4-C5 151°; C3 on C4 axial; Cl9 on C8 axial; Cl11 on C10 equatorial, 6.85

N#CC[C@H]1CSC[C@@H](Cl)[C@@H]1Cl:

1: C2-C3-C4-C5 -64°; C3 on C4 equatorial; Cl9 on C8 equatorial; Cl11 on C10 equatorial, 0.00
2: C2-C3-C4-C5 59°; C3 on C4 equatorial; Cl9 on C8 equatorial; Cl11 on C10 equatorial, 0.52
3: C2-C3-C4-C5 67°; C3 on C4 axial; Cl9 on C8 axial; Cl11 on C10 axial, 1.44
4: C2-C3-C4-C5 178°; C3 on C4 axial; Cl9 on C8 axial; Cl11 on C10 axial, 1.50
5: C2-C3-C4-C5 -60°, 5.23

CP(C)[C@]1(C(F)F)c2onc([N+](=O)[O-])c2[C@H]1/C=N/O:

1: C1-P2-C4-C5 81°; P2-C4-C5-F6 -56°; N10-C11-N12-O13 -179°; C15-C16-C17-N18 -144°; C17-N18-O19-H29 -178°, 0.00
2: C1-P2-C4-C5 71°; P2-C4-C5-F6 52°; N10-C11-N12-O13 -169°; C15-C16-C17-N18 -2°; C17-N18-O19-H29 178°, 0.14
3: C1-P2-C4-C5 172°; P2-C4-C5-F6 -174°; N10-C11-N12-O13 4°; C15-C16-C17-N18 -140°; C17-N18-O19-H29 -179°, 0.68
4: C1-P2-C4-C5 67°; P2-C4-C5-F6 -177°; N10-C11-N12-O13 -160°; C15-C16-C17-N18 -11°; C17-N18-O19-H29 179°, 1.58

CP(C)[C@]1(C(F)F)c2onc([N+](=O)[O-])c2[C@@H]1/C=N/O:

1: C1-P2-C4-C5 53°; P2-C4-C5-F6 56°; N10-C11-N12-O13 -13°; C15-C16-C17-N18 5°; C17-N18-O19-H29 -176°, 0.00
2: C1-P2-C4-C5 55°; P2-C4-C5-F6 -75°; N10-C11-N12-O13 -15°; C15-C16-C17-N18 7°; C17-N18-O19-H29 -177°, 0.82
3: C1-P2-C4-C5 -34°; P2-C4-C5-F6 -178°; N10-C11-N12-O13 2°; C15-C16-C17-N18 152°; C17-N18-O19-H29 177°, 1.30
4: C1-P2-C4-C5 -90°; P2-C4-C5-F6 70°; N10-C11-N12-O13 -11°; C15-C16-C17-N18 -1°; C17-N18-O19-H29 -176°, 1.60
5: C1-P2-C4-C5 81°; P2-C4-C5-F6 -180°; N10-C11-N12-O13 -173°; C15-C16-C17-N18 178°; C17-N18-O19-H29 179°, 2.17

O=C(CS)OCC(F)(F)F:

1: O1-C2-C3-S4 106°; C2-C3-S4-H13 67°; O1-C2-O5-C6 -2°; C2-O5-C6-C7 -174°; O5-C6-C7-F8 -61°, 0.00
2: O1-C2-C3-S4 -104°; C2-C3-S4-H13 -67°; O1-C2-O5-C6 6°; C2-O5-C6-C7 103°; O5-C6-C7-F8 -61°, 0.24
3: O1-C2-C3-S4 -105°; C2-C3-S4-H13 -67°; O1-C2-O5-C6 0°; C2-O5-C6-C7 -105°; O5-C6-C7-F8 61°, 0.26
4: O1-C2-C3-S4 30°; C2-C3-S4-H13 -44°; O1-C2-O5-C6 1°; C2-O5-C6-C7 175°; O5-C6-C7-F8 -60°, 0.31
5: O1-C2-C3-S4 32°; C2-C3-S4-H13 -45°; O1-C2-O5-C6 4°; C2-O5-C6-C7 102°; O5-C6-C7-F8 62°, 0.34

C#CCNC(=O)CC=C:

1: C2-C3-N4-C5 -177°; C3-N4-C5-O6 0°; N4-C5-C7-C8 -28°; C5-C7-C8-C9 110°, 0.00
2: C2-C3-N4-C5 -158°; C3-N4-C5-O6 0°; N4-C5-C7-C8 -26°; C5-C7-C8-C9 110°, 0.05
3: C2-C3-N4-C5 -170°; C3-N4-C5-O6 3°; N4-C5-C7-C8 122°; C5-C7-C8-C9 -127°, 0.83
4: C2-C3-N4-C5 173°; C3-N4-C5-O6 3°; N4-C5-C7-C8 111°; C5-C7-C8-C9 -124°, 0.85
5: C2-C3-N4-C5 149°; C3-N4-C5-O6 0°; N4-C5-C7-C8 -122°; C5-C7-C8-C9 126°, 0.94